A distorted molecule, calculated positions (Å) and forces (eV/Å, ±0.009). Atoms in the order of the SMILES, hydrogens last

NC[C@H]1C[C@@H]2CCC[C@H]1C2

Energy above the relaxed shape: 0.220 eV

atom  x (Å)   y (Å)   z (Å)   Fx (eV/Å)  Fy (eV/Å)  Fz (eV/Å)
N1    -1.373  -2.462  1.823   1.058      -0.621     -0.294
C2    -0.199  -2.178  0.975   -1.565     0.424      -0.480
C3    0.090   -0.692  0.730   -0.113     -0.100     0.027
C4    1.416   -0.553  -0.052  0.163      1.398      0.467
C5    1.059   0.265   -1.291  0.495      0.195      -1.579
C6    1.125   1.789   -1.088  -0.284     -1.003     1.910
C7    0.316   2.187   0.177   -0.637     -1.264     -0.941
C8    -1.089  1.487   0.196   0.961      0.296      0.143
C9    -0.981  0.014   -0.188  0.356      -0.800     1.379
C10   -0.389  -0.148  -1.571  0.045      0.707      0.189
H11   -2.215  -2.118  1.424   -0.586     0.366      -0.298
H12   -1.257  -2.054  2.731   -0.013     0.210      0.273
H13   -0.360  -2.669  -0.008  0.117      0.145      0.533
H14   0.642   -2.640  1.440   0.708      -0.342     0.279
H15   0.151   -0.196  1.714   -0.082     -0.096     -0.288
H16   1.792   -1.511  -0.339  0.175      -0.774     -0.245
H17   2.230   -0.061  0.517   -0.476     -0.235     -0.118
H18   1.724   -0.004  -2.142  -0.349     0.164      0.443
H19   0.736   2.307   -1.922  -0.331     0.438      -1.091
H20   2.151   2.071   -0.927  0.510      0.284      -0.094
H21   0.866   1.843   1.040   0.178      0.083      0.379
H22   0.216   3.251   0.217   -0.104     0.644      0.202
H23   -1.753  1.960   -0.509  -0.300     0.402      -0.267
H24   -1.516  1.600   1.198   -0.041     -0.085     -0.155
H25   -1.953  -0.476  -0.064  0.032      0.106      -0.098
H26   -0.417  -1.168  -1.918  -0.181     -0.417     -0.120
H27   -0.921  0.497   -2.278  0.265      -0.122     -0.158